Bonds broken and formed (calculated, gas phase, 298.15 K, bond dissociation enthalpies in kcal/mol, ±0.5 kcal/mol)

Nc1cc(S)on1 + hydrogen fluoride, F → Nc1cc(F)on1 + hydrogen sulfide, S; broken C-S in Nc1cc(S)on1 92.7, F-H in hydrogen fluoride, F 136.3; formed C-F in Nc1cc(F)on1 129.4, S-H in hydrogen sulfide, S 90.9; ΔH 229.0 - 220.3 = 8.7 kcal/mol